**Conformers (calculated, gas phase, atoms numbered as in the SMILES, hydrogens last, ±0.1 kcal/mol)**

CCN1CCC(C(C)(C)C)CC1

conformer	shape	energy above the lowest (kcal/mol)
1	C1-C2-N3-C4 -68°; C5-C6-C7-C8 62°; C2 on N3 equatorial; C7 on C6 equatorial	0.00
2	C1-C2-N3-C4 -63°; C5-C6-C7-C8 176°; C2 on N3 equatorial; C7 on C6 equatorial	1.16
3	C1-C2-N3-C4 65°; C5-C6-C7-C8 174°	5.50
4	C1-C2-N3-C4 -63°; C5-C6-C7-C8 -168°	7.36
5	C1-C2-N3-C4 172°; C5-C6-C7-C8 -50°	7.51

CCN1CCC(C(F)(F)F)CC1

conformer	shape	energy above the lowest (kcal/mol)
1	C1-C2-N3-C4 -170°; C5-C6-C7-F8 -178°; C2 on N3 equatorial; C7 on C6 equatorial	0.00
2	C1-C2-N3-C4 64°; C5-C6-C7-F8 -58°; C2 on N3 equatorial; C7 on C6 equatorial	1.06
3	C1-C2-N3-C4 -68°; C5-C6-C7-F8 58°; C2 on N3 equatorial; C7 on C6 axial	2.40
4	C1-C2-N3-C4 67°; C5-C6-C7-F8 -178°; C2 on N3 axial; C7 on C6 equatorial	2.89
5	C1-C2-N3-C4 63°; C5-C6-C7-F8 57°; C2 on N3 equatorial; C7 on C6 axial	3.39

CCN1CCC(C2CC2)CC1

conformer	shape	energy above the lowest (kcal/mol)
1	C1-C2-N3-C4 167°; C5-C6-C7-C8 -83°; C2 on N3 axial; C7 on C6 equatorial	0.00
2	C1-C2-N3-C4 67°; C5-C6-C7-C8 45°; C2 on N3 axial; C7 on C6 equatorial	1.51
3	C1-C2-N3-C4 -69°; C5-C6-C7-C8 -82°; C2 on N3 axial; C7 on C6 equatorial	2.65
4	C1-C2-N3-C4 173°; C5-C6-C7-C8 -83°	3.07
5	C1-C2-N3-C4 -69°; C5-C6-C7-C8 46°; C2 on N3 axial; C7 on C6 equatorial	4.16

CCN1CCC(C=O)CC1

conformer	shape	energy above the lowest (kcal/mol)
1	C1-C2-N3-C4 -169°; C5-C6-C7-O8 -2°; C2 on N3 equatorial; C7 on C6 equatorial	0.00
2	C1-C2-N3-C4 -170°; C5-C6-C7-O8 -120°; C2 on N3 equatorial; C7 on C6 equatorial	0.25
3	C1-C2-N3-C4 -69°; C5-C6-C7-O8 -132°; C2 on N3 equatorial; C7 on C6 axial	0.42
4	C1-C2-N3-C4 64°; C5-C6-C7-O8 -2°; C2 on N3 equatorial; C7 on C6 equatorial	1.02
5	C1-C2-N3-C4 167°; C5-C6-C7-O8 0°; C2 on N3 axial; C7 on C6 equatorial	2.91

CCN1CCC(N(C)C)CC1

conformer	shape	energy above the lowest (kcal/mol)
1	C1-C2-N3-C4 -68°; C5-C6-N7-C8 -180°; C2 on N3 equatorial; N7 on C6 equatorial	0.00
2	C1-C2-N3-C4 -170°; C5-C6-N7-C8 -71°; C2 on N3 equatorial; N7 on C6 equatorial	0.25
3	C1-C2-N3-C4 -68°; C5-C6-N7-C8 -71°; C2 on N3 equatorial; N7 on C6 equatorial	0.26
4	C1-C2-N3-C4 63°; C5-C6-N7-C8 -180°; C2 on N3 equatorial; N7 on C6 equatorial	1.22
5	C1-C2-N3-C4 -169°; C5-C6-N7-C8 58°; C2 on N3 axial; N7 on C6 equatorial	2.81

CCN1CCC(S)CC1

conformer	shape	energy above the lowest (kcal/mol)
1	C1-C2-N3-C4 -68°; C5-C6-S7-H20 63°; C2 on N3 equatorial; S7 on C6 equatorial	0.00
2	C1-C2-N3-C4 -170°; C5-C6-S7-H20 -177°; C2 on N3 equatorial; S7 on C6 equatorial	0.39
3	C1-C2-N3-C4 64°; C5-C6-S7-H20 -59°; C2 on N3 equatorial; S7 on C6 equatorial	1.47
4	C1-C2-N3-C4 168°; C5-C6-S7-H20 63°; C2 on N3 axial; S7 on C6 equatorial	2.99
5	C1-C2-N3-C4 168°; C5-C6-S7-H20 -58°; C2 on N3 axial; S7 on C6 equatorial	3.20